## Calculated bond strengths of C#CCSC(=O)CCC (isolated molecules, 298.15 K, from a machine-learned potential, ±2 kJ/mol)

{"bond": "C-H", "radicals_formed": "[C]#CCSC(=O)CCC + [H]", "bond_dissociation_enthalpy_kj_per_mol": 559}
{"bond": "C-C", "radicals_formed": "[C]#C + [CH2]SC(=O)CCC", "bond_dissociation_enthalpy_kj_per_mol": 488}
{"bond": "C-H", "radicals_formed": "C#CCSC(=O)CC[CH2] + [H]", "bond_dissociation_enthalpy_kj_per_mol": 426}
{"bond": "C-H", "radicals_formed": "C#CCSC(=O)C[CH]C + [H]", "bond_dissociation_enthalpy_kj_per_mol": 414}
{"bond": "C-H", "radicals_formed": "C#CCSC(=O)[CH]CC + [H]", "bond_dissociation_enthalpy_kj_per_mol": 387}
{"bond": "C-C", "radicals_formed": "C#CCSC(=O)C[CH2] + [CH3]", "bond_dissociation_enthalpy_kj_per_mol": 377}
{"bond": "C-C", "radicals_formed": "C#CCSC([CH2])=O + [CH2]C", "bond_dissociation_enthalpy_kj_per_mol": 353}
{"bond": "C-H", "radicals_formed": "C#C[CH]SC(=O)CCC + [H]", "bond_dissociation_enthalpy_kj_per_mol": 353}
{"bond": "C-C", "radicals_formed": "C#CCS[C]=O + [CH2]CC", "bond_dissociation_enthalpy_kj_per_mol": 349}
{"bond": "C-S", "radicals_formed": "C#CC[S] + CCC[C]=O", "bond_dissociation_enthalpy_kj_per_mol": 318}
{"bond": "C-S", "radicals_formed": "C#C[CH2] + CCCC(=O)[S]", "bond_dissociation_enthalpy_kj_per_mol": 268}